Calculated isomers (gas phase, 298.15 K)

**C7H8O4 (±0.5 kcal/mol)**

| isomer | enthalpy above the lowest of these (kcal/mol) |
| --- | --- |
| COC(=O)OCc1ccco1 | 1.6 |
| C#CCOC(=O)OC[C@@H]1CO1 | 59.3 |
| CC#CCC(C(=O)O)C(=O)O | 0.0 |
| CC#CCOC(=O)OCC=O | 33.7 |

**C7H9FO2 (±0.2 kcal/mol)**

| isomer | enthalpy above the lowest of these (kcal/mol) |
| --- | --- |
| C=C(C)[C@@H]1COC(=O)[C@@H]1F | 0.4 |
| C=C(C)[C@@H]1COC(=O)[C@H]1F | 0.0 |

**C7H6O (±0.4 kcal/mol)**

| isomer | enthalpy above the lowest of these (kcal/mol) |
| --- | --- |
| C#CCC#C[C@@H]1CO1 | 63.1 |
| C1=CC1c1ccco1 | 23.7 |
| C#Cc1ccc(C)o1 | 0.0 |
| C#CC#CC[C@@H]1CO1 | 55.1 |
| C#Cc1cc(C)co1 | 2.8 |

**C13H17NO2S (±0.3 kcal/mol)**

| isomer | enthalpy above the lowest of these (kcal/mol) |
| --- | --- |
| C=C[C@@H](OC/C=C\[S@@](C)=O)c1ccc(N)cc1 | 3.3 |
| C=C[C@@H](OC/C=C/[S@](C)=O)c1ccc(N)cc1 | 0.0 |
| C=C[C@@H](OC/C=C/[S@@](C)=O)c1ccc(N)cc1 | 0.1 |
| C=C[C@@H](OC/C=C\[S@](C)=O)c1ccc(N)cc1 | 1.9 |

**C17H13NO2 (±0.9 kcal/mol)**

| isomer | enthalpy above the lowest of these (kcal/mol) |
| --- | --- |
| CC(=O)c1cc(Oc2ccccc2)c2ncccc2c1 | 11.6 |
| Cc1cccnc1C(=O)Oc1cccc2ccccc12 | 0.0 |

**C13H18N6OS (±0.3 kcal/mol)**

| isomer | enthalpy above the lowest of these (kcal/mol) |
| --- | --- |
| CC(C)COc1csnc1/N=C(/c1cnncn1)N(C)C | 2.6 |
| CC(C)COc1csnc1/N=C(\c1cnncn1)N(C)C | 0.0 |

**C6H10O3 (±0.19 kcal/mol)**

| isomer | enthalpy above the lowest of these (kcal/mol) |
| --- | --- |
| C/C(=C/CO)CC(=O)O | 0.0 |
| C/C(=C\CO)CC(=O)O | 1.6 |

**C5H9NO2S (±0.4 kcal/mol)**

| isomer | enthalpy above the lowest of these (kcal/mol) |
| --- | --- |
| O=C1N[C@@H](S)[C@@H]1CCO | 14.2 |
| NC(=O)[C@@H]1CO[C@H](S)C1 | 0.3 |
| CS[C@@H]1NC(=O)[C@H]1CO | 16.8 |
| CS[C@@H]1C(=O)N[C@H]1CO | 17.9 |
| COC[C@@H]1NC(=O)[C@H]1S | 27.2 |
| NC(=O)[C@@H]1C[C@@H](S)CO1 | 0.0 |
| O=C(O)[C@@H](S)NC1CC1 | 19.8 |
| C=CN[C@@H](SC)C(=O)O | 11.5 |